**Bonds broken and formed (computed, gas phase, 298.15 K, bond dissociation enthalpies in kJ/mol, ±2 kJ/mol)**

CC(=O)N1CCC(O)C1 + hydrogen peroxide, OO -> methanol, CO + O=C(O)N1CCC(O)C1; broken C-C in CC(=O)N1CCC(O)C1 368.3, O-O in hydrogen peroxide, OO 209.5; formed C-O in methanol, CO 384.1, C-O in O=C(O)N1CCC(O)C1 456.5; ΔH 577.8 - 840.6 = -262.8 kJ/mol

CC(C)C1CCNC1 + hydrogen bromide, Br -> CC(C)C1CCNC1Br + hydrogen, [H][H]; broken C-H in CC(C)C1CCNC1 380.2, Br-H in hydrogen bromide, Br 364.7; formed C-Br in CC(C)C1CCNC1Br 293.8, H-H in hydrogen, [H][H] 435.4; ΔH 744.9 - 729.2 = 15.7 kJ/mol

CC(C)N1CCCC1 + methane, C -> ethane, CC + CCN1CCCC1; broken C-C in CC(C)N1CCCC1 344.0, C-H in methane, C 438.0; formed C-C in ethane, CC 376.5, C-H in CCN1CCCC1 386.3; ΔH 782.0 - 762.8 = 19.2 kJ/mol